# Bonds broken and formed (computed, isolated molecules, 298.15 K, bond dissociation enthalpies in kJ/mol, from a machine-learned potential, ±2 kJ/mol)

CC#CC(=O)C(=O)c1ccncc1 + hydrogen chloride (Cl) → CC#CC(=O)C(=O)c1ccncc1Cl + hydrogen ([H][H]); broken C-H in CC#CC(=O)C(=O)c1ccncc1 473, Cl-H in hydrogen chloride (Cl) 431; formed C-Cl in CC#CC(=O)C(=O)c1ccncc1Cl 392, H-H in hydrogen ([H][H]) 435; ΔH 904 - 827 = 77 kJ/mol

CC#CC(=O)C=O + water (O) → CC#CC(=O)C(=O)O + hydrogen ([H][H]); broken C-H in CC#CC(=O)C=O 369, O-H in water (O) 496; formed C-O in CC#CC(=O)C(=O)O 448, H-H in hydrogen ([H][H]) 435; ΔH 865 - 883 = -18 kJ/mol